Deprotonation enthalpies of O=[N+]([O-])c1ccc(Br)[nH]1 (calculated, isolated molecules, 298.15 K, ±2 kJ/mol)

ion formed: atom | deprotonation enthalpy (kJ/mol)
- O=[N+]([O-])c1ccc(Br)[n-]1: N | 1362.4